**Tautomeric equilibria, calculated (gas phase, 298.15 K, ±0.6 kcal/mol)**

{"tautomer_a": "COC(O)=C1CCCC1P(C)(C)=O", "tautomer_b": "COC(=O)C1CCCC1P(C)(C)=O", "delta_h_a_to_b_kcal_per_mol": -17.8, "delta_g_a_to_b_kcal_per_mol": -18.3}
{"tautomer_a": "C=C(O)c1cc(C)on1", "tautomer_b": "CC(=O)c1cc(C)on1", "delta_h_a_to_b_kcal_per_mol": -9.5, "delta_g_a_to_b_kcal_per_mol": -10.5}
{"tautomer_a": "C=C(O)CNS(=O)(=O)c1cccc(SC)c1", "tautomer_b": "CSc1cccc(S(=O)(=O)NCC(C)=O)c1", "delta_h_a_to_b_kcal_per_mol": -12.6, "delta_g_a_to_b_kcal_per_mol": -12.9}
{"tautomer_a": "CSc1cccc(S(=O)(=O)NC=C(C)O)c1", "tautomer_b": "CSc1cccc(S(=O)(=O)NCC(C)=O)c1", "delta_h_a_to_b_kcal_per_mol": -6.5, "delta_g_a_to_b_kcal_per_mol": -6.9}
{"tautomer_a": "CCCC(C(=O)NCNC(C)=O)=C(O)O", "tautomer_b": "CCCC(C(=O)O)C(=O)NCNC(C)=O", "delta_h_a_to_b_kcal_per_mol": -7.7, "delta_g_a_to_b_kcal_per_mol": -8.3}
{"tautomer_a": "CCCC(C(=O)O)=C(O)NCN=C(C)O", "tautomer_b": "CCCC(C(=O)O)C(=O)NCNC(C)=O", "delta_h_a_to_b_kcal_per_mol": -27.0, "delta_g_a_to_b_kcal_per_mol": -27.4}
{"tautomer_a": "CCCC(C(O)=NCNC(C)=O)=C(O)O", "tautomer_b": "CCCC(C(=O)O)C(=O)NCNC(C)=O", "delta_h_a_to_b_kcal_per_mol": -28.6, "delta_g_a_to_b_kcal_per_mol": -29.2}
{"tautomer_a": "CCCC(C(=O)O)C(=O)NCN=C(C)O", "tautomer_b": "CCCC(C(=O)O)C(=O)NCNC(C)=O", "delta_h_a_to_b_kcal_per_mol": -13.6, "delta_g_a_to_b_kcal_per_mol": -15.0}
{"tautomer_a": "NC(O)=C1CN1OC(F)(F)F", "tautomer_b": "NC(=O)C1CN1OC(F)(F)F", "delta_h_a_to_b_kcal_per_mol": -33.0, "delta_g_a_to_b_kcal_per_mol": -32.7}
{"tautomer_a": "N=C(O)C1CN1OC(F)(F)F", "tautomer_b": "NC(=O)C1CN1OC(F)(F)F", "delta_h_a_to_b_kcal_per_mol": -12.8, "delta_g_a_to_b_kcal_per_mol": -12.9}
{"tautomer_a": "N=C(O)c1nc(C(=O)O)cs1", "tautomer_b": "NC(=O)c1nc(C(=O)O)cs1", "delta_h_a_to_b_kcal_per_mol": -12.7, "delta_g_a_to_b_kcal_per_mol": -13.3}
{"tautomer_a": "OCCN=C(O)COO", "tautomer_b": "O=C(COO)NCCO", "delta_h_a_to_b_kcal_per_mol": -14.6, "delta_g_a_to_b_kcal_per_mol": -14.9}
{"tautomer_a": "O=C(O)C1CC=C(O)C([N+](=O)[O-])C1", "tautomer_b": "O=C(O)C1CCC(=O)C([N+](=O)[O-])C1", "delta_h_a_to_b_kcal_per_mol": -5.7, "delta_g_a_to_b_kcal_per_mol": -5.9}
{"tautomer_a": "O=C1CCC(C(=O)O)CC1=[N+]([O-])O", "tautomer_b": "O=C(O)C1CCC(=O)C([N+](=O)[O-])C1", "delta_h_a_to_b_kcal_per_mol": -2.6, "delta_g_a_to_b_kcal_per_mol": -3.1}
{"tautomer_a": "O=C(O)C1CCC(O)=C([N+](=O)[O-])C1", "tautomer_b": "O=C(O)C1CCC(=O)C([N+](=O)[O-])C1", "delta_h_a_to_b_kcal_per_mol": 1.9, "delta_g_a_to_b_kcal_per_mol": 1.4}
{"tautomer_a": "[O-][N+](O)=C1CC(=C(O)O)CC=C1O", "tautomer_b": "O=C(O)C1CCC(=O)C([N+](=O)[O-])C1", "delta_h_a_to_b_kcal_per_mol": -36.7, "delta_g_a_to_b_kcal_per_mol": -36.2}